Computed conformers (gas phase, atoms numbered as in the SMILES, hydrogens last, ±0.4 kJ/mol)

CCC(=C=O)CC(C)(C)C:

conformer: shape | relative energy (kJ/mol)
1: C1-C2-C3-C4 5°; C2-C3-C6-C7 97°; C3-C6-C7-C8 -174° | 0.0
2: C1-C2-C3-C4 -105°; C2-C3-C6-C7 98°; C3-C6-C7-C8 -174° | 0.9

NCC(=O)C(=O)COc1ccccc1:

1: H15-N1-C2-C3 59°; N1-C2-C3-O4 0°; C2-C3-C5-O6 -2°; C3-C5-C7-O8 179°; C5-C7-O8-C9 -75° | 0.0
2: H15-N1-C2-C3 58°; N1-C2-C3-O4 0°; C2-C3-C5-O6 0°; C3-C5-C7-O8 180°; C5-C7-O8-C9 -180° | 0.5
3: H15-N1-C2-C3 157°; N1-C2-C3-O4 -14°; C2-C3-C5-O6 2°; C3-C5-C7-O8 180°; C5-C7-O8-C9 -180° | 2.8
4: H15-N1-C2-C3 52°; N1-C2-C3-O4 -3°; C2-C3-C5-O6 -44°; C3-C5-C7-O8 -51°; C5-C7-O8-C9 173° | 3.3
5: H15-N1-C2-C3 150°; N1-C2-C3-O4 -12°; C2-C3-C5-O6 -46°; C3-C5-C7-O8 -40°; C5-C7-O8-C9 -61° | 3.7